**Computed conformers of C=CCc1ccc(CF)[nH]1 (isolated molecules, atoms numbered as in the SMILES, hydrogens last, ±0.1 kcal/mol)**

conformer  shape                                                    energy above the lowest (kcal/mol)
1          C1-C2-C3-C4 -115°; C2-C3-C4-C5 -139°; C6-C7-C8-F9 -115°  0.00
2          C1-C2-C3-C4 -118°; C2-C3-C4-C5 22°; C6-C7-C8-F9 -112°    1.20
3          C1-C2-C3-C4 125°; C2-C3-C4-C5 -102°; C6-C7-C8-F9 114°    1.77
4          C1-C2-C3-C4 -7°; C2-C3-C4-C5 108°; C6-C7-C8-F9 180°      2.35
5          C1-C2-C3-C4 115°; C2-C3-C4-C5 134°; C6-C7-C8-F9 4°       3.34